Computed enthalpies of isomers (gas phase, 298.15 K, machine-learned potential, ±1.1 kJ/mol):

C12H24N2O2SSi:

| isomer | ΔH relative to the lowest isomer listed (kJ/mol) |
| --- | --- |
| CO[C@H]1C[C@@H]2CSN([Si](C)(C)C)[C@H]2[C@H]1NC(C)=O | 48 |
| CO[C@H]1C[C@H]2CSN([Si](C)(C)C)[C@@H]2[C@@H]1NC(C)=O | 33 |
| CO[C@H]1C[C@H]2CSN([Si](C)(C)C)[C@H]2[C@H]1NC(C)=O | 0 |

C7H8S2:

| isomer | ΔH relative to the lowest isomer listed (kJ/mol) |
| --- | --- |
| SC/C=C\c1cccs1 | 9 |
| SC/C=C/c1cccs1 | 0 |

C11H12O3:

| isomer | ΔH relative to the lowest isomer listed (kJ/mol) |
| --- | --- |
| C=C[C@H](O/C=C/c1ccco1)[C@@H]1CO1 | 5 |
| C=C[C@H](O/C=C/c1ccco1)[C@H]1CO1 | 4 |
| C=C[C@H](O/C=C\c1ccco1)[C@H]1CO1 | 0 |
| C=C[C@H](O/C=C\c1ccco1)[C@@H]1CO1 | 0 |

C14H29OPSi:

| isomer | ΔH relative to the lowest isomer listed (kJ/mol) |
| --- | --- |
| CP(C)[C@]1([Si](C)(C)C)CCC[C@H]2OCCC[C@H]21 | 40 |
| CP(C)[C@]1([Si](C)(C)C)CCC[C@@H]2OCCC[C@@H]21 | 24 |
| CP(C)[C@]1([Si](C)(C)C)CCC[C@H]2OCCC[C@@H]21 | 6 |
| CP(C)[C@]1([Si](C)(C)C)CCC[C@@H]2OCCC[C@H]21 | 0 |